# Reaction enthalpies from bond strengths, calculated (gas phase, 298.15 K, bond dissociation enthalpies in kJ/mol, from a machine-learned potential, ±2 kJ/mol)

C#Cc1ncc(-c2ccccc2)cn1 + S → C#CS + c1ccc(-c2cncnc2)cc1: ΔH 32 kJ/mol
  broken: C-C in C#Cc1ncc(-c2ccccc2)cn1 559, S-H in S 380
  formed: C-S in C#CS 450, C-H in c1ccc(-c2cncnc2)cc1 457

CC(=O)NCOC(=O)OCC=O + C → CCNC(C)=O + O=CCOC(=O)O: ΔH -8 kJ/mol
  broken: C-O in CC(=O)NCOC(=O)OCC=O 369, C-H in C 438
  formed: C-C in CCNC(C)=O 350, O-H in O=CCOC(=O)O 465